Calculated isomers (isolated molecules, 298.15 K)

C7H13Cl (±0.18 kcal/mol):

{"isomer": "CC[C@H]1CC[C@@H]1CCl", "delta_h_relative_to_the_lowest_isomer_listed_kcal_per_mol": 0.0}
{"isomer": "CC[C@H]1CC[C@H]1CCl", "delta_h_relative_to_the_lowest_isomer_listed_kcal_per_mol": 1.3}

C11H14N2O3 (±0.7 kcal/mol):

{"isomer": "C/N=C(/CCO)Cc1ccc([N+](=O)[O-])cc1", "delta_h_relative_to_the_lowest_isomer_listed_kcal_per_mol": 105.1}
{"isomer": "CO/C(CC(=O)O)=N/Cc1ccc(N)cc1", "delta_h_relative_to_the_lowest_isomer_listed_kcal_per_mol": 29.4}
{"isomer": "CO/C(Cc1ccc(C)cc1)=N/C[N+](=O)[O-]", "delta_h_relative_to_the_lowest_isomer_listed_kcal_per_mol": 101.8}
{"isomer": "CC(=O)N[C@H](Cc1ccc(N)cc1)C(=O)O", "delta_h_relative_to_the_lowest_isomer_listed_kcal_per_mol": 0.0}

C12H14N4O (±0.3 kcal/mol):

{"isomer": "C[C@H](/C=C\\c1cccnc1)ONc1c[nH]cn1", "delta_h_relative_to_the_lowest_isomer_listed_kcal_per_mol": 1.9}
{"isomer": "C[C@H](/C=C/c1cccnc1)ONc1c[nH]cn1", "delta_h_relative_to_the_lowest_isomer_listed_kcal_per_mol": 0.0}

C14H17NO2S (±0.3 kcal/mol):

{"isomer": "CS(=O)(=O)[C@@H]1CC[C@@H](c2ccc(C#N)cc2)CC1", "delta_h_relative_to_the_lowest_isomer_listed_kcal_per_mol": 0.0}
{"isomer": "CS(=O)(=O)[C@@H]1CC[C@H](c2ccc(C#N)cc2)CC1", "delta_h_relative_to_the_lowest_isomer_listed_kcal_per_mol": 0.6}

C6H11BrClN3O (±0.2 kcal/mol):

{"isomer": "Cl[C@H]1C[C@H]2NCN[C@H]2O[C@H](Br)N1", "delta_h_relative_to_the_lowest_isomer_listed_kcal_per_mol": 0.0}
{"isomer": "Cl[C@H]1C[C@H]2NCN[C@@H]2O[C@@H](Br)N1", "delta_h_relative_to_the_lowest_isomer_listed_kcal_per_mol": 5.9}
{"isomer": "Cl[C@H]1C[C@H]2NCN[C@@H]2O[C@H](Br)N1", "delta_h_relative_to_the_lowest_isomer_listed_kcal_per_mol": 4.6}
{"isomer": "Cl[C@H]1C[C@H]2NCN[C@H]2O[C@@H](Br)N1", "delta_h_relative_to_the_lowest_isomer_listed_kcal_per_mol": 4.2}

C13H13F3O2 (±0.3 kcal/mol):

{"isomer": "C=C[C@H](O/C=C\\CO)c1ccc(C(F)(F)F)cc1", "delta_h_relative_to_the_lowest_isomer_listed_kcal_per_mol": 1.0}
{"isomer": "C=C[C@H](O/C=C/CO)c1ccc(C(F)(F)F)cc1", "delta_h_relative_to_the_lowest_isomer_listed_kcal_per_mol": 0.0}